**Geometry of C=C[C@H](S)N/C=C/C(=O)O, C6H9NO2S (calculated, isolated molecules, Å, at the energy minimum)**

Rotational constants (GHz): 2.755, 0.476, 0.438

19
C6H9NO2S
C 0.950 1.791 -3.064
C 0.233 1.725 -1.945
C 0.484 0.808 -0.784
S 2.086 -0.071 -0.972
N -0.641 -0.076 -0.635
C -0.880 -0.770 0.513
C -0.261 -0.596 1.700
C -0.639 -1.362 2.878
O -0.121 -1.253 3.965
O -1.649 -2.246 2.662
H 0.681 2.484 -3.847
H 1.817 1.167 -3.230
H -0.636 2.360 -1.819
H 0.548 1.406 0.125
H 1.925 -0.802 0.138
H -0.978 -0.490 -1.487
H -1.663 -1.511 0.433
H 0.532 0.118 1.858
H -1.789 -2.681 3.510